Calculated isomers (isolated molecules, 298.15 K)

C17H22N4O2 (±0.3 kcal/mol)

isomer	ΔH relative to the lowest isomer listed (kcal/mol)
CC(C)c1nc(C#N)nc(C=O)c1C(=O)N[C@H]1CCCC[C@@H]1C	0.0
CC(C)c1nc(C#N)nc(C=O)c1C(=O)N[C@H]1CCCC[C@H]1C	1.0

C15H22F3N3O3 (±0.3 kcal/mol)

isomer	ΔH relative to the lowest isomer listed (kcal/mol)
CCOC[C@H]1CNC[C@H]1[C@@](N)(c1ccc[nH]1)[C@H](C=O)OC(F)(F)F	0.0
CCOC[C@H]1CNC[C@H]1[C@@](N)(c1ccc[nH]1)[C@@H](C=O)OC(F)(F)F	0.6
CCOC[C@H]1CNC[C@H]1[C@](N)(c1ccc[nH]1)[C@H](C=O)OC(F)(F)F	2.1
CCOC[C@H]1CNC[C@H]1[C@](N)(c1ccc[nH]1)[C@@H](C=O)OC(F)(F)F	2.3

C12H27N3O2S (±0.3 kcal/mol)

isomer	ΔH relative to the lowest isomer listed (kcal/mol)
CC(C)[C@H]1CC[C@](NN)(S(C)(=O)=O)[C@@H](C(C)C)N1	0.0
CC(C)[C@H]1CC[C@@](NN)(S(C)(=O)=O)[C@@H](C(C)C)N1	1.9
CC(C)[C@H]1CC[C@@](NN)(S(C)(=O)=O)[C@H](C(C)C)N1	2.5
CC(C)[C@H]1CC[C@](NN)(S(C)(=O)=O)[C@H](C(C)C)N1	6.4

C9H18NP (±0.2 kcal/mol)

isomer	ΔH relative to the lowest isomer listed (kcal/mol)
C=C[C@H](CC)N/C=C/P(C)C	0.0
C=C[C@H](CC)N/C=C\P(C)C	0.5

C11H15N3 (±0.6 kcal/mol)

isomer	ΔH relative to the lowest isomer listed (kcal/mol)
Cn1cc2c(C(C)(C)C)cncc2n1	0.0
CC[C@H](C)c1[nH]cc2cc(C)nnc12	10.4
c1cncc(/N=N/C2CCCCC2)c1	13.9
C=Cn1ccnc1/C=C/N1CCCC1	18.0
C=Cc1cc(N(C)C2(N)CC2)ccn1	23.8
c1nc2c(c3c1CC3)CNCNCC2	25.4

C10H12 (±0.2 kcal/mol)

isomer	ΔH relative to the lowest isomer listed (kcal/mol)
CC#C/C=C\C=C\C1CC1	0.0
CC#C/C=C/C=C/C1CC1	0.3
CC#C/C=C\C=C/C1CC1	1.8
CC#C/C=C/C=C\C1CC1	1.9